## Calculated enthalpies of isomers (isolated molecules, 298.15 K)

### C8H14OS (±0.2 kcal/mol)

isomer                    relative enthalpy (kcal/mol)
C1C[C@@H]2CCS[C@@H]2CCO1  0.4
C1C[C@@H]2CCS[C@H]2CCO1   0.0

### C13H20N2 (±0.2 kcal/mol)

isomer                           relative enthalpy (kcal/mol)
NC[C@@H]1CCC[C@@H](Cc2ccccc2)N1  1.6
NC[C@@H]1CCC[C@H](Cc2ccccc2)N1   0.0

### C11H23NSi (±0.2 kcal/mol)

isomer                       relative enthalpy (kcal/mol)
CN(/C=C\[Si](C)(C)C)CC1CCC1  5.6
CN(/C=C/[Si](C)(C)C)CC1CCC1  0.0

### C7H9N3O (±0.5 kcal/mol)

isomer                relative enthalpy (kcal/mol)
CCc1ccnnc1/C=N/O      46.5
Nc1ccc(/C=N/O)c(N)c1  10.7
c1cnc2c(n1)CCNCO2     0.0

### C11H14O3Si (±0.2 kcal/mol)

isomer                          relative enthalpy (kcal/mol)
COc1ccc(COC(=O)/C=C/[SiH3])cc1  0.7
COc1ccc(COC(=O)/C=C\[SiH3])cc1  0.0

### C12H19B2N3O7 (±0.3 kcal/mol)

isomer                                                  relative enthalpy (kcal/mol)
NC[C@@H]1CC[C@@H](Oc2cccnc2B(O)OB(O)O)[C@H](C(=O)O)N1   10.8
NC[C@@H]1CC[C@@H](Oc2cccnc2B(O)OB(O)O)[C@@H](C(=O)O)N1  10.7
NC[C@@H]1CC[C@H](Oc2cccnc2B(O)OB(O)O)[C@H](C(=O)O)N1    4.0
NC[C@@H]1CC[C@H](Oc2cccnc2B(O)OB(O)O)[C@@H](C(=O)O)N1   0.0

### C14H15NO (±0.7 kcal/mol)

isomer                            relative enthalpy (kcal/mol)
C=CO[C@@H](C#CC)/C=C/c1ccc(N)cc1  70.1
C=C[C@@H](OC/C=C/C#N)c1ccc(C)cc1  41.7
C#C[C@@H]1CCN(Cc2ccccc2)C(=O)C1   30.1
OCNc1cccc(Cc2ccccc2)c1            2.2
NCc1cc(O)cc(Cc2ccccc2)c1          0.0

### C17H31N3O2 (±0.9 kcal/mol)

isomer                                                                     relative enthalpy (kcal/mol)
CN[C@@H](C[C@@H]1CCCNC1)[C@@H]1C[C@H]2C[C@H]([N+](=O)[O-])C[C@H]2[C@@H]1C  43.0
O/N=C/[C@@]1(CC[C@]23CCNCCC[C@@H]2CCN3)CCCCO1                              37.7
CC[C@@]1(C(C)(C)C)CCOC[C@@]1(Cn1cncc1OC)NC                                 30.5
CC(C)[C@@H]1C[C@@](C#N)(N(C)[C@@H]2C[C@H]2N(C)CCO)C[C@H]1CO                29.4
N[C@@]12CCC[C@@H](O)[C@]1(O[C@@H]1CC[C@@H]3CC[C@@H]3N1)CCCCN2              4.9
CNCCO[C@@H]1CCCC[C@@H]1NC(=O)[C@@H]1CCN[C@H]2CC[C@H]21                     0.0